Geometry and vibrations, computed (gas phase, Å, at the energy minimum)

SCSCS, C2H6S3

11
SCSCS C2H6S3
H -0.5727 -1.7837 -1.4938
H -0.8654 -1.3991 0.2090
C 0.8313 0.9174 0.6124
H 1.7705 1.4578 0.6912
H 0.0460 1.6134 0.3232
H 1.3917 -0.5236 2.4003
H -1.4554 0.5414 -2.3559
S 0.3274 0.2672 2.2234
C -0.6049 -0.9813 -0.7619
S 1.0583 -0.2985 -0.6931
S -1.9268 0.1890 -1.1547

Harmonic vibrations (cm^-1): 50, 154, 199, 239, 246, 286, 367, 651, 659, 737, 745, 779, 804, 960, 983, 1171, 1212, 1247, 1265, 1438, 1440, 2704, 2704, 3074, 3076, 3142, 3143
Zero-point energy: 2.075 eV
Entropy at 298.15 K (vibrations below 60 cm^-1 counted as 60): 355.1 J/(mol K)
Rotational constants (GHz): 3.451, 1.484, 1.186

C#Cc1nsnc1SC, C5H4N2S2

13
C#Cc1nsnc1SC C5H4N2S2
S 1.0983 2.4938 0.7324
C 0.5997 0.2799 -2.2684
C 0.5081 -0.3252 -3.3074
H -1.5376 -2.1757 2.1990
H 0.4348 -0.8467 -4.2295
C 0.1428 0.3751 0.2150
S -0.6454 -1.1740 0.2780
C -1.0273 -1.2304 2.0353
N 0.3208 1.1552 1.2618
H -1.6755 -0.4032 2.3076
H -0.1144 -1.1918 2.6217
N 1.2282 2.1150 -0.8406
C 0.6674 0.9281 -1.0049

Harmonic vibrations (cm^-1): 73, 104, 143, 168, 192, 232, 316, 420, 433, 536, 539, 559, 646, 677, 737, 738, 770, 832, 863, 984, 999, 1105, 1307, 1357, 1379, 1468, 1480, 1495, 2177, 3062, 3163, 3164, 3461
Zero-point energy: 2.206 eV
Entropy at 298.15 K (vibrations below 60 cm^-1 counted as 60): 396.2 J/(mol K)
Rotational constants (GHz): 1.460, 1.236, 0.672

COc1cc(/C(CC2CCC2)=N/[C@H]2C[C@H](C(=O)OC)C2)cnn1, C17H23N3O3

46
COc1cc(/C(CC2CCC2)=N/[C@H]2C[C@H](C(=O)OC)C2)cnn1 C17H23N3O3
C -3.6702 1.0603 -0.8698
C -0.6844 -1.2262 2.9627
H -4.0320 -1.1381 -0.4065
H 1.6329 -1.2044 -2.2758
H 1.5591 1.2560 2.8028
C -2.1254 -0.0338 0.1393
H 1.3865 0.0878 -6.0865
H 2.3503 1.5518 -6.3323
H -4.3834 1.3298 -0.0926
C -2.2242 1.3957 -0.4423
C 2.6407 1.5855 -1.3667
O 1.3573 1.5318 -3.9319
C 2.2289 -0.4962 -1.7025
H -0.4977 -0.8178 -1.0152
H -2.1918 -2.9597 6.6441
C -1.5019 -2.1677 6.3749
H 0.5835 0.9206 -1.4835
H 2.3745 2.5927 -1.6754
C -0.6901 -1.2451 4.3695
C 2.3948 0.4934 -6.0906
N 0.8378 0.4568 4.5324
H -2.0611 2.2356 0.2293
H -4.0189 1.4450 -1.8246
H 2.8844 -1.0336 -1.0195
H -0.5064 -2.3749 6.7595
N 1.2897 0.4675 0.4605
H -1.3150 -1.9190 2.4261
H -1.5799 1.5053 -1.3156
H 3.0198 -0.0366 -6.7995
O 3.0133 0.3013 -4.8131
H -0.9651 -1.8339 0.3296
C 0.1435 -0.3177 2.3570
H -1.8381 -1.2119 6.7694
C 1.4959 0.6435 -0.9567
H -2.9149 -0.7943 -1.7450
C 0.2720 -0.1821 0.8802
C 3.0316 0.5882 -2.4799
C -3.2938 -0.4352 -0.7870
H -2.4711 -0.0225 1.1749
N 0.0306 -0.4471 5.1250
H 4.0854 0.3816 -2.6373
C 0.8938 0.5154 3.2192
O -1.4972 -2.1495 4.9464
C -0.8125 -0.7948 0.0269
H 3.4006 1.6094 -0.5883
C 2.3682 0.8869 -3.7914

Harmonic vibrations (cm^-1): 16, 19, 26, 32, 37, 50, 53, 78, 101, 119, 140, 155, 162, 178, 185, 200, 217, 245, 248, 280, 290, 312, 331, 361, 387, 410, 435, 465, 486, 530, 558, 608, 624, 626, 654, 704, 728, 746, 756, 768, 776, 802, 834, 862, 886, 897, 910, 915, 918, 937, 944, 951, 970, 981, 988, 1012, 1014, 1043, 1062, 1065, 1076, 1094, 1112, 1125, 1129, 1140, 1152, 1185, 1186, 1197, 1199, 1204, 1212, 1213, 1219, 1238, 1253, 1259, 1260, 1261, 1266, 1274, 1276, 1282, 1285, 1298, 1323, 1366, 1382, 1396, 1407, 1418, 1437, 1470, 1480, 1483, 1491, 1493, 1494, 1496, 1499, 1502, 1508, 1509, 1518, 1585, 1650, 1678, 1782, 3043, 3050, 3052, 3060, 3060, 3065, 3065, 3071, 3080, 3084, 3107, 3116, 3119, 3126, 3132, 3136, 3141, 3147, 3150, 3172, 3180, 3213, 3222
Zero-point energy: 10.504 eV
Entropy at 298.15 K (vibrations below 60 cm^-1 counted as 60): 666.9 J/(mol K)
Rotational constants (GHz): 0.456, 0.113, 0.098

COc1cc(/C(CC2CCC2)=N\[C@H]2C[C@H](C(=O)OC)C2)cnn1, C17H23N3O3

46
COc1cc(/C(CC2CCC2)=N\[C@H]2C[C@H](C(=O)OC)C2)cnn1 C17H23N3O3
H -1.5271 1.6212 -2.3998
H 1.0243 5.2776 2.7201
N -0.5054 3.2387 2.2897
O 3.4703 -0.9756 2.0244
H -0.0315 -2.8245 0.5640
H -2.7783 0.1536 -4.9783
H -4.3399 -2.1220 -3.9396
C -0.7450 0.3877 -0.8631
C 2.9939 -2.0820 1.9629
H 4.9016 -2.2678 3.7526
C -1.9384 -0.4216 -2.9490
H -2.7395 0.8486 -1.4154
N -0.9509 1.9944 2.5271
C 0.9555 -0.9443 0.0841
C -0.1923 2.6949 -0.0350
N -0.0556 -0.6828 -0.9132
C -0.6300 1.4205 0.2103
H -3.8908 0.3093 -3.6048
H -0.9805 -0.6237 -3.4284
H 3.1010 -1.1539 -0.5806
H -1.3716 0.1424 1.8010
O 0.3069 4.8071 0.8274
H -2.7258 -2.3290 -4.6406
H -1.9389 -2.5787 -2.2729
H 0.1205 3.0366 -1.0113
H 2.2736 -3.6684 0.7420
H -0.6204 5.8323 2.3799
C 2.1287 -2.5978 0.8511
H -3.3095 -1.5948 -1.7215
H 3.4127 -1.7076 4.5289
C -1.7822 0.6699 -1.9183
C -3.0515 -0.2588 -4.0091
O 3.1439 -3.0036 2.9285
C 0.3691 5.6847 1.9544
C 3.9005 -2.5580 4.0597
C -2.5969 -1.7545 -2.5333
C 0.6566 -2.1245 1.0344
C -3.3089 -1.7784 -3.9040
C -0.1420 3.5678 1.0653
C -1.0054 1.1258 1.5368
H 3.9361 -3.4027 4.7374
H 0.3180 -1.8917 2.0427
H 1.2634 -0.0615 0.6470
H 1.9288 -2.2996 -1.3010
H 0.7638 6.6158 1.5643
C 2.1891 -1.7212 -0.4167

Harmonic vibrations (cm^-1): 15, 20, 26, 35, 36, 46, 60, 71, 97, 110, 135, 141, 156, 164, 186, 200, 226, 231, 243, 252, 277, 289, 325, 364, 389, 407, 434, 456, 474, 525, 576, 603, 628, 638, 660, 679, 716, 749, 762, 775, 783, 816, 833, 861, 878, 899, 909, 914, 921, 932, 938, 945, 965, 985, 988, 1013, 1019, 1040, 1060, 1068, 1079, 1100, 1114, 1124, 1135, 1144, 1155, 1185, 1186, 1197, 1201, 1206, 1210, 1216, 1222, 1227, 1240, 1253, 1256, 1257, 1261, 1268, 1276, 1280, 1288, 1296, 1333, 1363, 1388, 1407, 1410, 1417, 1444, 1461, 1468, 1480, 1483, 1490, 1492, 1494, 1496, 1500, 1508, 1509, 1517, 1574, 1644, 1699, 1787, 3002, 3034, 3046, 3049, 3060, 3062, 3065, 3066, 3068, 3077, 3080, 3111, 3121, 3123, 3132, 3134, 3144, 3148, 3150, 3175, 3180, 3184, 3203
Zero-point energy: 10.483 eV
Entropy at 298.15 K (vibrations below 60 cm^-1 counted as 60): 673.3 J/(mol K)
Rotational constants (GHz): 0.224, 0.181, 0.109

C=C[C@@H](N/C=C/C(N)=O)c1ccco1, C10H12N2O2

26
C=C[C@@H](N/C=C/C(N)=O)c1ccco1 C10H12N2O2
H -3.6858 2.2775 3.5645
H -0.4911 0.6568 -0.9191
H 1.6354 -2.3559 -2.1109
H -0.3680 -2.0848 1.3039
C 1.2485 -0.2760 -1.6345
C 0.1489 -0.1885 -0.6317
H -1.1840 -1.6296 -1.6159
H -1.4687 -3.1528 0.2627
H 3.3249 1.4329 -3.3283
C 1.8709 -1.3154 -2.2457
H 1.7030 0.1481 0.7369
N 0.7028 0.1004 0.6778
C -0.8478 -2.2740 0.3542
C -0.0059 0.7462 1.6425
H 0.5712 1.0886 2.4923
C -1.3323 0.9804 1.6520
H -1.9855 0.6414 0.8602
C -0.6899 -1.4412 -0.6699
C -1.8962 1.7045 2.8005
O -1.2349 2.1206 3.7394
N -3.2478 1.9195 2.7353
H 3.5720 -1.2581 -3.7258
H -3.8111 1.3968 2.0925
C 2.7900 0.5986 -2.9144
O 1.8015 0.9057 -2.0332
C 2.8799 -0.7417 -3.0853

Harmonic vibrations (cm^-1): 35, 37, 54, 79, 94, 129, 153, 200, 221, 238, 279, 319, 343, 383, 424, 457, 531, 539, 575, 611, 649, 678, 697, 742, 757, 804, 831, 850, 887, 896, 923, 956, 969, 975, 1003, 1016, 1024, 1034, 1090, 1104, 1136, 1169, 1216, 1251, 1258, 1265, 1316, 1328, 1340, 1364, 1426, 1427, 1443, 1526, 1544, 1625, 1639, 1678, 1698, 1749, 2981, 3153, 3167, 3188, 3192, 3250, 3261, 3272, 3292, 3604, 3658, 3740
Zero-point energy: 5.688 eV
Entropy at 298.15 K (vibrations below 60 cm^-1 counted as 60): 496.8 J/(mol K)
Rotational constants (GHz): 1.565, 0.306, 0.277

CN(C)N1CC[C@@H](C(C)(C)C)C1, C10H22N2

34
CN(C)N1CC[C@@H](C(C)(C)C)C1 C10H22N2
C -2.2021 1.6056 1.5161
H 0.7037 0.8796 3.2225
C 1.1319 -1.4604 -0.2070
H -2.5280 1.6928 0.4795
H 0.8868 -2.9224 -2.4903
C 0.0894 -2.2211 -2.7707
H -0.1069 2.3354 -0.1410
H 1.1884 2.0538 1.0158
H -0.9456 0.3815 3.6129
C -0.7303 1.2026 1.6139
H -2.3651 2.5706 1.9981
H 0.6560 -2.4512 -0.2374
H -2.8383 0.8697 2.0110
H -0.5219 2.0952 3.5753
H 1.5706 -0.6046 -4.2108
N 0.4234 -0.8314 -2.4964
C 0.1237 2.2637 0.9215
C 1.6714 -0.4619 -3.1355
N 0.4947 -0.5067 -1.1138
H 1.6039 -0.0008 1.2839
H -0.0643 3.2384 1.3745
H -0.8220 -2.4984 -2.2444
C -0.5503 -0.1919 0.9827
C -0.8175 -0.2560 -0.5344
H -1.2300 0.6583 -0.9547
H -1.2607 -0.8501 1.4893
H 0.9423 -1.4824 1.9697
C 0.8700 -0.7907 1.1327
H -1.5197 -1.0711 -0.7596
H 1.8756 0.5845 -2.9291
H -0.0936 -2.3224 -3.8388
H 2.1901 -1.5753 -0.4383
H 2.5229 -1.0655 -2.7895
C -0.3484 1.1327 3.0922

Harmonic vibrations (cm^-1): 39, 78, 108, 164, 178, 216, 238, 250, 264, 274, 279, 284, 307, 326, 363, 384, 390, 439, 479, 501, 507, 581, 633, 737, 836, 861, 899, 933, 947, 950, 960, 972, 1004, 1026, 1029, 1039, 1045, 1088, 1094, 1113, 1133, 1171, 1185, 1210, 1239, 1253, 1260, 1262, 1263, 1296, 1300, 1322, 1338, 1349, 1379, 1387, 1401, 1406, 1431, 1434, 1458, 1482, 1487, 1487, 1491, 1498, 1501, 1506, 1509, 1514, 1518, 1521, 1522, 1533, 2954, 2957, 2959, 2972, 3023, 3025, 3031, 3036, 3069, 3082, 3085, 3092, 3095, 3099, 3101, 3104, 3108, 3110, 3117, 3122, 3128, 3144
Zero-point energy: 8.571 eV
Entropy at 298.15 K (vibrations below 60 cm^-1 counted as 60): 471.9 J/(mol K)
Rotational constants (GHz): 1.879, 0.509, 0.493